# Computed bond dissociation enthalpies of CC#CC=CCO (gas phase, 298.15 K, machine-learned potential, ±1.8 kJ/mol)

bond: radicals formed, bond dissociation enthalpy (kJ/mol)
C-C: [C]#CC + [CH]=CCO, 578
C-C: [CH3] + [C]#CC=CCO, 515
C-H: CC#CC=[C]CO + [H], 462
O-H: CC#CC=CC[O] + [H], 441
C-H: CC#C[C]=CCO + [H], 423
C-C: [CH]=CC#CC + [CH2]O, 418
C-H: [CH2]C#CC=CCO + [H], 367
C-H: CC#CC=C[CH]O + [H], 321
C-O: [CH2]C=CC#CC + [OH], 313